# Computed reaction enthalpies from bond strengths (isolated molecules, 298.15 K, bond dissociation enthalpies in kJ/mol, ±2 kJ/mol)

N#CCC=CC(=O)CC1CC1 + hydrogen bromide (Br) → O=C(C=CCBr)CC1CC1 + hydrogen cyanide (C#N): ΔH 45.4 kJ/mol
  broken: C-C in N#CCC=CC(=O)CC1CC1 429.1, Br-H in hydrogen bromide (Br) 364.7
  formed: C-Br in O=C(C=CCBr)CC1CC1 220.1, C-H in hydrogen cyanide (C#N) 528.3

N#CCC=CC(=O)CN + ammonia (N) → NCC(N)=O + C=CCC#N: ΔH -32.6 kJ/mol
  broken: C-C in N#CCC=CC(=O)CN 405.0, N-H in ammonia (N) 448.6
  formed: C-N in NCC(N)=O 415.9, C-H in C=CCC#N 470.3

NC(=O)CC(=O)C=CC[N+](=O)[O-] + methane (C) → acetamide (CC(N)=O) + CC(=O)C=CC[N+](=O)[O-]: ΔH 9.4 kJ/mol
  broken: C-C in NC(=O)CC(=O)C=CC[N+](=O)[O-] 339.7, C-H in methane (C) 438.0
  formed: C-C in acetamide (CC(N)=O) 366.9, C-H in CC(=O)C=CC[N+](=O)[O-] 401.4